Proton affinities, calculated (gas phase, 298.15 K, from a machine-learned potential, ±2 kJ/mol)

**C=C(C)C1COC(=O)C1**

ion formed: atom, proton affinity (kJ/mol)
C=C(C)C1COC(=[OH+])C1: O, 843.6

**COC(C)(O)CCl**

C[OH+]C(C)(O)CCl: O, 824.8

**CCCC(CCCO)c1ccccc1**

CCCC(CCC[OH2+])c1ccccc1: O, 846.3

**COC(=O)CC(=O)NCOC(C)=O**

COC(=O)CC(=[OH+])NCOC(C)=O: O, 924.7

**CC(=O)Nc1occc1NC(=O)NC(N)c1ccncc1**

CC(=O)Nc1occc1NC(=O)NC(N)c1cc[nH+]cc1: N, 969.8
CC(=O)Nc1occc1NC(=[OH+])NC(N)c1ccncc1: O, 968.2
CC(=O)Nc1occc1NC(=O)NC([NH3+])c1ccncc1: N, 963.9
CC(=[OH+])Nc1occc1NC(=O)NC(N)c1ccncc1: O, 955.0

**C=CC1CCC(=O)O1**

C=CC1CCC(=[OH+])O1: O, 851.0
C=CC1CCC(=O)[OH+]1: O, 775.8

**COCN1C=CNC=C1**

COC[NH+]1C=CNC=C1: N, 946.8
COCN1C=C[NH2+]C=C1: N, 927.4